Computed forces (±9 meV/Å), one bond to hydrogen stretched or pressed. Atoms in the order of the SMILES, hydrogens last

molecule                                bond     relaxed length (Å)  length (Å)  force on H, away from its neighbour (meV/Å)  energy above the relaxed shape (meV)
FC(F)(F)O[C@H]1C[C@H]1/C=C/c1ccco1      C13–H23  1.076               0.990       3993                                         157
C=CCCC(=O)NCCN                          N7–H18   1.006               0.885       8292                                         440
CC(=O)O[C@H]1CC[C@@H](c2ccc(C#N)cc2)C1  C17–H32  1.090               1.003       3677                                         146
O=C(O)C[C@H]1CCC=C[C@H]1[C@H]1CO1       C9–H23   1.083               1.300       -4127                                        547
CS(=O)(=O)[C@H](CS)CC=O                 C1–H12   1.088               1.414       -4656                                        1021
c1ccc(CCOC[C@H]2CO2)cc1                 C10–H24  1.083               0.953       6572                                         375